# Calculated bond dissociation enthalpies (isolated molecules, 298.15 K, ±1.9 kJ/mol)

## C#CCC(C=C)OC=N

bond: radicals formed | bond dissociation enthalpy (kJ/mol)
- C-C: C#C[CH2] + C=C[CH]OC=N | 264.1
- C-O: C#CC[CH]C=C + N=C[O] | 286.8
- C-H: C#CC[C](C=C)OC=N + hydrogen atom, [H] | 359.0
- C-H: C#C[CH]C(C=C)OC=N + hydrogen atom, [H] | 379.9
- C-O: C#CCC([O])C=C + [CH]=N | 415.2
- N-H: C#CCC(C=C)OC=[N] + hydrogen atom, [H] | 415.6
- C-C: C#CC[CH]OC=N + vinyl radical, [CH]=C | 419.3
- C-H: C#CCC(C=C)O[C]=N + hydrogen atom, [H] | 423.3
- C-H: C#CCC([C]=C)OC=N + hydrogen atom, [H] | 461.5
- C-H: [CH]=CC(CC#C)OC=N + hydrogen atom, [H] | 466.9
- C-C: [C]#C + [CH2]C(C=C)OC=N | 527.9
- C-H: [C]#CCC(C=C)OC=N + hydrogen atom, [H] | 558.0

## C=CC(Br)OC=N

- C-Br: C=C[CH]OC=N + bromine atom, [Br] | 225.0
- C-O: C=C[CH]Br + N=C[O] | 277.0
- C-H: C=C[C](Br)OC=N + hydrogen atom, [H] | 368.1
- C-O: C=CC([O])Br + [CH]=N | 403.4
- N-H: C=CC(Br)OC=[N] + hydrogen atom, [H] | 416.8
- C-C: vinyl radical, [CH]=C + N=CO[CH]Br | 422.5
- C-H: C=CC(Br)O[C]=N + hydrogen atom, [H] | 427.2
- C-H: C=[C]C(Br)OC=N + hydrogen atom, [H] | 455.4
- C-H: [CH]=CC(Br)OC=N + hydrogen atom, [H] | 470.1

## C=CC(C#N)OC=N

- C-O: C=C[CH]C#N + N=C[O] | 243.5
- C-H: C=C[C](C#N)OC=N + hydrogen atom, [H] | 339.7
- C-C: vinyl radical, [CH]=C + N#C[CH]OC=N | 380.1
- C-C: C=C[CH]OC=N + [C]#N | 415.1
- C-O: C=CC([O])C#N + [CH]=N | 416.1
- N-H: C=CC(C#N)OC=[N] + hydrogen atom, [H] | 420.5
- C-H: C=CC(C#N)O[C]=N + hydrogen atom, [H] | 427.0
- C-H: C=[C]C(C#N)OC=N + hydrogen atom, [H] | 465.0
- C-H: [CH]=CC(C#N)OC=N + hydrogen atom, [H] | 470.3